Conformers, calculated (isolated molecules, atoms numbered as in the SMILES, hydrogens last, ±0.4 kJ/mol)

**C=C[C@]12C[C@@H](C(F)(F)C(F)F)[C@@]1(OC)CNN2**

| conformer | shape | energy above the lowest (kJ/mol) |
| --- | --- | --- |
| 1 | C1-C2-C3-C4 -22°; C4-C5-C6-F7 43°; C5-C6-C9-F10 -60°; C5-C12-O13-C14 74° | 0.00 |
| 2 | C1-C2-C3-C4 -26°; C4-C5-C6-F7 47°; C5-C6-C9-F10 -178°; C5-C12-O13-C14 74° | 5.15 |
| 3 | C1-C2-C3-C4 -115°; C4-C5-C6-F7 163°; C5-C6-C9-F10 -59°; C5-C12-O13-C14 74° | 15.71 |
| 4 | C1-C2-C3-C4 15°; C4-C5-C6-F7 33°; C5-C6-C9-F10 57°; C5-C12-O13-C14 -171° | 18.24 |
| 5 | C1-C2-C3-C4 -12°; C4-C5-C6-F7 42°; C5-C6-C9-F10 58°; C5-C12-O13-C14 74° | 19.54 |

**C=C[C@]12C[C@](F)(C#N)C[C@H]1[C@@H](C)[C@@H](CCO)CN[C@@H]2NN**

| conformer | shape | energy above the lowest (kJ/mol) |
| --- | --- | --- |
| 1 | C1-C2-C3-C4 0°; C11-C13-C14-C15 -51°; C13-C14-C15-O16 -52°; C14-C15-O16-H39 -63°; N18-C19-N20-N21 56° | 0.00 |
| 2 | C1-C2-C3-C4 -3°; C11-C13-C14-C15 -143°; C13-C14-C15-O16 -61°; C14-C15-O16-H39 -71°; N18-C19-N20-N21 49°; hydrogen bond N21-H···N18 2.29 Å | 1.13 |
| 3 | C1-C2-C3-C4 -5°; C11-C13-C14-C15 -144°; C13-C14-C15-O16 -62°; C14-C15-O16-H39 -69°; N18-C19-N20-N21 60° | 5.84 |
| 4 | C1-C2-C3-C4 -5°; C11-C13-C14-C15 90°; C13-C14-C15-O16 77°; C14-C15-O16-H39 68°; N18-C19-N20-N21 49°; hydrogen bond N21-H···N18 2.29 Å | 11.72 |
| 5 | C1-C2-C3-C4 -27°; C11-C13-C14-C15 -88°; C13-C14-C15-O16 62°; C14-C15-O16-H39 178°; N18-C19-N20-N21 66° | 12.04 |

**C=C[C@]12C[C@H](O)C[C@]1(CC(=O)c1ccncc1)C[C@H]2[Si](C)(C)C**

| conformer | shape | energy above the lowest (kJ/mol) |
| --- | --- | --- |
| 1 | C1-C2-C3-C4 -35°; C4-C5-O6-H30 -62°; C7-C8-C9-C10 -83°; C8-C9-C10-O11 7°; C9-C10-C12-C13 177° | 0.00 |
| 2 | C1-C2-C3-C4 -36°; C4-C5-O6-H30 -62°; C7-C8-C9-C10 -79°; C8-C9-C10-O11 1°; C9-C10-C12-C13 -177° | 1.83 |
| 3 | C1-C2-C3-C4 -26°; C4-C5-O6-H30 -177°; C7-C8-C9-C10 -80°; C8-C9-C10-O11 4°; C9-C10-C12-C13 2° | 11.04 |
| 4 | C1-C2-C3-C4 122°; C4-C5-O6-H30 -66°; C7-C8-C9-C10 -80°; C8-C9-C10-O11 2°; C9-C10-C12-C13 -1° | 13.12 |
| 5 | C1-C2-C3-C4 -27°; C4-C5-O6-H30 -178°; C7-C8-C9-C10 -78°; C8-C9-C10-O11 -1°; C9-C10-C12-C13 7° | 13.18 |